Enthalpies of homolysis, computed (isolated molecules, 298.15 K, machine-learned potential, ±0.5 kcal/mol)

CC#CCC(O)(OC)[Si](C)(C)C

bond: radicals formed | enthalpy of homolysis (kcal/mol)
C-O: CC#CCC([O])(O)[Si](C)(C)C + methyl radical, [CH3] | 68.3
C-C: [CH2]C#CC + CO[C](O)[Si](C)(C)C | 71.9
C-O: CC#CC[C](O)[Si](C)(C)C + methoxy radical, C[O] | 81.6
C-Si: CC#CC[C](O)OC + C[Si](C)C | 82.5
C-H: CC#C[CH]C(O)(OC)[Si](C)(C)C + hydrogen atom, [H] | 87.6
C-H: [CH2]C#CCC(O)(OC)[Si](C)(C)C + hydrogen atom, [H] | 90.8
O-H: CC#CCC([O])(OC)[Si](C)(C)C + hydrogen atom, [H] | 91.3
C-Si: CC#CCC(O)(OC)[Si](C)C + methyl radical, [CH3] | 92.7
C-O: CC#CC[C](OC)[Si](C)(C)C + hydroxyl radical, [OH] | 93.4
C-H: [CH2]OC(O)(CC#CC)[Si](C)(C)C + hydrogen atom, [H] | 96.9
C-H: [CH2][Si](C)(C)C(O)(CC#CC)OC + hydrogen atom, [H] | 100.8
C-C: [C]#CC + [CH2]C(O)(OC)[Si](C)(C)C | 123.6
C-C: methyl radical, [CH3] + [C]#CCC(O)(OC)[Si](C)(C)C | 125.9

CC#CCC(O)OC

C-C: [CH2]C#CC + CO[CH]O | 78.4
C-O: CC#CCC([O])O + methyl radical, [CH3] | 85.0
C-O: CC#CC[CH]O + methoxy radical, C[O] | 90.7
C-H: CC#C[CH]C(O)OC + hydrogen atom, [H] | 91.0
C-H: [CH2]C#CCC(O)OC + hydrogen atom, [H] | 91.1
C-H: CC#CC[C](O)OC + hydrogen atom, [H] | 98.1
C-H: [CH2]OC(O)CC#CC + hydrogen atom, [H] | 98.5
C-O: CC#CC[CH]OC + hydroxyl radical, [OH] | 100.6
O-H: CC#CCC([O])OC + hydrogen atom, [H] | 107.4
C-C: methyl radical, [CH3] + [C]#CCC(O)OC | 125.4
C-C: [C]#CC + [CH2]C(O)OC | 126.0

CCC(C)(O)OC

C-O: CCC(C)([O])O + methyl radical, [CH3] | 83.3
C-C: ethyl radical, [CH2]C + CO[C](C)O | 87.0
C-C: CC[C](O)OC + methyl radical, [CH3] | 88.4
C-O: CC[C](C)O + methoxy radical, C[O] | 90.0
C-C: methyl radical, [CH3] + [CH2]C(C)(O)OC | 91.0
C-H: [CH2]OC(C)(O)CC + hydrogen atom, [H] | 96.6
C-H: C[CH]C(C)(O)OC + hydrogen atom, [H] | 99.3
C-O: CC[C](C)OC + hydroxyl radical, [OH] | 100.4
C-H: [CH2]CC(C)(O)OC + hydrogen atom, [H] | 100.7
C-H: [CH2]C(O)(CC)OC + hydrogen atom, [H] | 102.9
O-H: CCC(C)([O])OC + hydrogen atom, [H] | 106.3